Calculated conformers (isolated molecules, atoms numbered as in the SMILES, hydrogens last, ±0.4 kJ/mol)

**CC(=O)[C@@]12[C@H](CC[C@@H]1S)OCN2C**

conformer: shape | ΔE (kJ/mol)
- 1: C1-C2-C4-C5 50°; C7-C8-S9-H23 -133° | 0.00
- 2: C1-C2-C4-C5 56°; C7-C8-S9-H23 62° | 0.66
- 3: C1-C2-C4-C5 -150°; C7-C8-S9-H23 -127° | 15.43
- 4: C1-C2-C4-C5 -155°; C7-C8-S9-H23 63° | 17.88

**CC(=O)[C@@]12[C@H](S)CC[C@@H]1OCN2C**

- 1: C1-C2-C4-C5 65°; C4-C5-S6-H18 175° | 0.00
- 2: C1-C2-C4-C5 174°; C4-C5-S6-H18 -60° | 10.54
- 3: C1-C2-C4-C5 112°; C4-C5-S6-H18 138° | 11.05
- 4: C1-C2-C4-C5 33°; C4-C5-S6-H18 -10° | 14.42
- 5: C1-C2-C4-C5 -28°; C4-C5-S6-H18 -24° | 18.80

**CC(C)(C)C[SiH2]OC(F)(F)F**

- 1: C1-C2-C5-Si6 60°; C2-C5-Si6-O7 -64°; C5-Si6-O7-C8 -73°; Si6-O7-C8-F9 43° | 0.00
- 2: C1-C2-C5-Si6 -173°; C2-C5-Si6-O7 -64°; C5-Si6-O7-C8 155°; Si6-O7-C8-F9 -72° | 1.12
- 3: C1-C2-C5-Si6 50°; C2-C5-Si6-O7 169°; C5-Si6-O7-C8 -85°; Si6-O7-C8-F9 164° | 1.44
- 4: C1-C2-C5-Si6 -61°; C2-C5-Si6-O7 -180°; C5-Si6-O7-C8 180°; Si6-O7-C8-F9 -180° | 1.92
- 5: C1-C2-C5-Si6 -57°; C2-C5-Si6-O7 112°; C5-Si6-O7-C8 -64°; Si6-O7-C8-F9 -168° | 3.66